Calculated binding of pairs of molecules (gas phase, best geometry found, against the relaxed molecules far apart, ±0.1 kcal/mol):

pair	energy gained on contact (kcal/mol)	closest contact
C=CCBr with chlorobenzene, Clc1ccccc1	4.6	H···Cl 2.88 Å
C[C@@H](O)C=O with hydrogen bromide, Br	4.8	O···H 1.93 Å
OC=O with hydrogen cyanide, C#N	4.9	O···H 2.07 Å
C/C=C/C(C)=O with trimethylamine, CN(C)C	4.9	O···H 2.60 Å
dimethyl sulfide, CSC with N-methylacetamide, CNC(C)=O	5.6	H···O 2.45 Å
C[C@@H](F)CCO with pyridine, c1ccncc1	6.0	H···N 1.92 Å